**Conformers of NC(=O)[C@H]1CC[C@H]([C@@H]2CO2)C1 (calculated, gas phase, atoms numbered as in the SMILES, hydrogens last, machine-learned potential, ±0.4 kJ/mol)**

conformer	shape	energy above the lowest (kJ/mol)
1	H12-N1-C2-O3 -3°; N1-C2-C4-C5 146°; C6-C7-C8-C9 22°	0.0
2	H12-N1-C2-O3 176°; N1-C2-C4-C5 88°; C6-C7-C8-C9 147°	0.2
3	H12-N1-C2-O3 -179°; N1-C2-C4-C5 83°; C6-C7-C8-C9 31°	1.1
4	H12-N1-C2-O3 -7°; N1-C2-C4-C5 157°; C6-C7-C8-C9 -93°	2.7
5	H12-N1-C2-O3 178°; N1-C2-C4-C5 96°; C6-C7-C8-C9 144°	3.2